Calculated bond lengths and angles (isolated molecules, atoms numbered as in the SMILES, hydrogens last):

**CC(C)N1[C@H](O)[C@@H](Cl)C[C@@]2(N(C)C)[C@H]([Si](C)(C)C)NCN[C@@H]12**

bond: length (Å)
- C1-C2: 1.526
- C2-C3: 1.524
- C2-N4: 1.486
- N4-C5: 1.442
- C5-O6: 1.411
- C5-C7: 1.523
- C7-Cl8: 1.800
- C7-C9: 1.507
- C9-C10: 1.535
- C10-N11: 1.483
- N11-C12: 1.456
- N11-C13: 1.452
- C10-C14: 1.551
- C14-Si15: 1.924
- Si15-C16: 1.874
- Si15-C17: 1.872
- Si15-C18: 1.882
- C14-N19: 1.471
- N19-C20: 1.453
- C20-N21: 1.444
- N21-C22: 1.471
- C22-N4: 1.453
- C22-C10: 1.549

angle: value (degrees)
- C1-C2-C3: 111.3
- C1-C2-N4: 115.1
- C3-C2-N4: 110.9
- C2-N4-C5: 115.9
- C2-N4-C22: 112.2
- C5-N4-C22: 114.8
- N4-C5-O6: 107.2
- N4-C5-C7: 109.2
- O6-C5-C7: 109.9
- C5-C7-Cl8: 107.8
- C5-C7-C9: 112.8
- Cl8-C7-C9: 110.3
- C7-C9-C10: 110.1
- C9-C10-N11: 114.4

**CC(C)N1C[C@@H](C[P@@](C)CC=O)CC[C@]1(N)/C=C\c1ncc[nH]1**

bond: length (Å)
- C1-C2: 1.524
- C2-C3: 1.532
- C2-N4: 1.476
- N4-C5: 1.459
- C5-C6: 1.521
- C6-C7: 1.528
- C7-P8: 1.848
- P8-C9: 1.836
- P8-C10: 1.849
- C10-C11: 1.502
- C11=O12: 1.208
- C6-C13: 1.522
- C13-C14: 1.519
- C14-C15: 1.537
- C15-N16: 1.465
- C15-C17: 1.519
- C17=C18: 1.343
- C18-C19: 1.455
- C19:N20: 1.322
- N20:C21: 1.372
- C21:C22: 1.367
- C22:N23: 1.370
- C15-N4: 1.469
- N23:C19: 1.366

angle: value (degrees)
- C1-C2-C3: 110.0
- C1-C2-N4: 109.3
- C3-C2-N4: 115.9
- C2-N4-C5: 112.3
- C2-N4-C15: 114.5
- C5-N4-C15: 113.4
- N4-C5-C6: 112.2
- C5-C6-C7: 110.0
- C5-C6-C13: 108.4
- C7-C6-C13: 112.3
- C6-C7-P8: 113.2
- C7-P8-C9: 99.1
- C7-P8-C10: 96.6
- C9-P8-C10: 99.4

**CC(C)N1C[C@@](OC(F)(F)F)(C(=O)O)[C@@H](Cl)[C@@H]1S(N)(=O)=O**

bond: length (Å)
- C1-C2: 1.520
- C2-C3: 1.527
- C2-N4: 1.473
- N4-C5: 1.459
- C5-C6: 1.516
- C6-O7: 1.434
- O7-C8: 1.343
- C8-F9: 1.337
- C8-F10: 1.334
- C8-F11: 1.321
- C6-C12: 1.528
- C12=O13: 1.199
- C12-O14: 1.338
- C6-C15: 1.542
- C15-Cl16: 1.782
- C15-C17: 1.534
- C17-S18: 1.807
- S18-N19: 1.623
- S18=O20: 1.430
- S18=O21: 1.429
- C17-N4: 1.446

angle: value (degrees)
- C1-C2-C3: 111.1
- C1-C2-N4: 109.4
- C3-C2-N4: 113.8
- C2-N4-C5: 115.8
- C2-N4-C17: 115.4
- C5-N4-C17: 108.5
- N4-C5-C6: 103.9
- C5-C6-O7: 115.2
- C5-C6-C12: 112.9
- C5-C6-C15: 102.3
- O7-C6-C12: 109.5
- O7-C6-C15: 102.9
- C12-C6-C15: 113.5
- C6-O7-C8: 119.2

**CC(C)N1C[C@@](OC(F)(F)F)(C(=O)O)[C@H](Cl)[C@@H]1S(N)(=O)=O**

bond: length (Å)
- C1-C2: 1.527
- C2-C3: 1.520
- C2-N4: 1.471
- N4-C5: 1.458
- C5-C6: 1.523
- C6-O7: 1.420
- O7-C8: 1.343
- C8-F9: 1.320
- C8-F10: 1.335
- C8-F11: 1.338
- C6-C12: 1.528
- C12=O13: 1.203
- C12-O14: 1.332
- C6-C15: 1.540
- C15-Cl16: 1.765
- C15-C17: 1.542
- C17-S18: 1.816
- S18-N19: 1.618
- S18=O20: 1.427
- S18=O21: 1.429
- C17-N4: 1.443

angle: value (degrees)
- C1-C2-C3: 111.4
- C1-C2-N4: 113.5
- C3-C2-N4: 109.6
- C2-N4-C5: 115.8
- C2-N4-C17: 115.9
- C5-N4-C17: 109.9
- N4-C5-C6: 104.0
- C5-C6-O7: 115.5
- C5-C6-C12: 112.7
- C5-C6-C15: 99.7
- O7-C6-C12: 111.5
- O7-C6-C15: 107.8
- C12-C6-C15: 108.7
- C6-O7-C8: 119.6

**CC(C)N1C[C@@](OC(F)(F)F)(C(=O)O)[C@H](Cl)[C@H]1S(N)(=O)=O**

bond: length (Å)
- C1-C2: 1.524
- C2-C3: 1.518
- C2-N4: 1.478
- N4-C5: 1.468
- C5-C6: 1.526
- C6-O7: 1.412
- O7-C8: 1.347
- C8-F9: 1.314
- C8-F10: 1.334
- C8-F11: 1.340
- C6-C12: 1.559
- C12=O13: 1.194
- C12-O14: 1.337
- C6-C15: 1.546
- C15-Cl16: 1.780
- C15-C17: 1.534
- C17-S18: 1.824
- S18-N19: 1.628
- S18=O20: 1.428
- S18=O21: 1.427
- C17-N4: 1.461

angle: value (degrees)
- C1-C2-C3: 111.7
- C1-C2-N4: 113.0
- C3-C2-N4: 109.5
- C2-N4-C5: 116.6
- C2-N4-C17: 114.9
- C5-N4-C17: 107.5
- N4-C5-C6: 100.4
- C5-C6-O7: 116.3
- C5-C6-C12: 113.3
- C5-C6-C15: 100.8
- O7-C6-C12: 108.3
- O7-C6-C15: 108.4
- C12-C6-C15: 109.3
- C6-O7-C8: 117.9

**CC(C)N1C[C@@H](S)[C@@H]([Si](C)(C)C)C1**

bond: length (Å)
- C1-C2: 1.521
- C2-C3: 1.521
- C2-N4: 1.458
- N4-C5: 1.458
- C5-C6: 1.522
- C6-S7: 1.823
- C6-C8: 1.537
- C8-Si9: 1.888
- Si9-C10: 1.873
- Si9-C11: 1.868
- Si9-C12: 1.868
- C8-C13: 1.545
- C13-N4: 1.474

angle: value (degrees)
- C1-C2-C3: 109.9
- C1-C2-N4: 109.9
- C3-C2-N4: 110.9
- C2-N4-C5: 115.2
- C2-N4-C13: 113.4
- C5-N4-C13: 106.3
- N4-C5-C6: 102.2
- C5-C6-S7: 110.9
- C5-C6-C8: 101.4
- S7-C6-C8: 115.8
- C6-C8-Si9: 119.9
- C6-C8-C13: 103.5
- Si9-C8-C13: 116.1
- C8-Si9-C10: 105.8